Effects of one substituent, calculated (gas phase, 298.15 K, from a machine-learned potential, ±2 kJ/mol)

**Bond dissociation enthalpy**

{"substituent": "methoxycarbonyl", "molecule": "COC(=O)CC(CN)CCO", "product": "[CH2]C(CCO)CC(=O)OC + [NH2]", "bond_dissociation_enthalpy_kj_per_mol": 354.3}
{"substituent": "isopropenyl", "molecule": "C=C(C)CC(CN)CCO", "product": "[CH2]C(CCO)CC(=C)C + [NH2]", "bond_dissociation_enthalpy_kj_per_mol": 356.5}
{"substituent": "carboxy", "molecule": "NCC(CCO)CC(=O)O", "product": "[NH2] + [CH2]C(CCO)CC(=O)O", "bond_dissociation_enthalpy_kj_per_mol": 362.1}
{"substituent": "acetamido", "molecule": "CC(=O)NCC(CN)CCO", "product": "[CH2]C(CCO)CNC(C)=O + [NH2]", "bond_dissociation_enthalpy_kj_per_mol": 362.6}
{"substituent": "propargyl", "molecule": "C#CCCC(CN)CCO", "product": "C#CCCC([CH2])CCO + [NH2]", "bond_dissociation_enthalpy_kj_per_mol": 366.7}
{"substituent": "mercapto", "molecule": "NCC(CS)CCO", "product": "[NH2] + [CH2]C(CS)CCO", "bond_dissociation_enthalpy_kj_per_mol": 370.4}
{"substituent": "H", "molecule": "CC(CN)CCO", "product": "[CH2]C(C)CCO + [NH2]", "bond_dissociation_enthalpy_kj_per_mol": 370.8}

{"substituent": "dimethylamino", "molecule": "C#CCCOCN(C)C", "product": "C#CC[CH]OCN(C)C + [H]", "bond_dissociation_enthalpy_kj_per_mol": 400.4}
{"substituent": "isopropyl", "molecule": "C#CCCOCC(C)C", "product": "C#CC[CH]OCC(C)C + [H]", "bond_dissociation_enthalpy_kj_per_mol": 401.8}
{"substituent": "H", "molecule": "C#CCCOC", "product": "C#CC[CH]OC + [H]", "bond_dissociation_enthalpy_kj_per_mol": 401.8}
{"substituent": "acetamido", "molecule": "C#CCCOCNC(C)=O", "product": "C#CC[CH]OCNC(C)=O + [H]", "bond_dissociation_enthalpy_kj_per_mol": 403.6}
{"substituent": "formyl", "molecule": "C#CCCOCC=O", "product": "C#CC[CH]OCC=O + [H]", "bond_dissociation_enthalpy_kj_per_mol": 404.6}
{"substituent": "carboxy", "molecule": "C#CCCOCC(=O)O", "product": "C#CC[CH]OCC(=O)O + [H]", "bond_dissociation_enthalpy_kj_per_mol": 405.6}
{"substituent": "methoxy", "molecule": "C#CCCOCOC", "product": "C#CC[CH]OCOC + [H]", "bond_dissociation_enthalpy_kj_per_mol": 406.2}

**Proton affinity**

{"substituent": "trifluoromethyl", "molecule": "FC(F)(F)c1cscn1", "product": "FC(F)(F)c1csc[nH+]1", "proton_affinity_kj_per_mol": 856.6}
{"substituent": "fluoro", "molecule": "Fc1cscn1", "product": "Fc1csc[nH+]1", "proton_affinity_kj_per_mol": 859.6}
{"substituent": "chloro", "molecule": "Clc1cscn1", "product": "Clc1csc[nH+]1", "proton_affinity_kj_per_mol": 876.6}
{"substituent": "formyl", "molecule": "O=Cc1cscn1", "product": "O=Cc1csc[nH+]1", "proton_affinity_kj_per_mol": 881.8}
{"substituent": "hydroxy", "molecule": "Oc1cscn1", "product": "Oc1csc[nH+]1", "proton_affinity_kj_per_mol": 888.5}
{"substituent": "carboxy", "molecule": "O=C(O)c1cscn1", "product": "O=C(O)c1csc[nH+]1", "proton_affinity_kj_per_mol": 889.1}
{"substituent": "carbamoyl", "molecule": "NC(=O)c1cscn1", "product": "NC(=O)c1csc[nH+]1", "proton_affinity_kj_per_mol": 890.6}
{"substituent": "mercapto", "molecule": "Sc1cscn1", "product": "Sc1csc[nH+]1", "proton_affinity_kj_per_mol": 891.6}
{"substituent": "ethynyl", "molecule": "C#Cc1cscn1", "product": "C#Cc1csc[nH+]1", "proton_affinity_kj_per_mol": 899.2}
{"substituent": "vinyl", "molecule": "C=Cc1cscn1", "product": "C=Cc1csc[nH+]1", "proton_affinity_kj_per_mol": 908.8}
{"substituent": "methoxycarbonyl", "molecule": "COC(=O)c1cscn1", "product": "COC(=O)c1csc[nH+]1", "proton_affinity_kj_per_mol": 909.3}
{"substituent": "amino", "molecule": "Nc1cscn1", "product": "Nc1csc[nH+]1", "proton_affinity_kj_per_mol": 910.4}
{"substituent": "methoxy", "molecule": "COc1cscn1", "product": "COc1csc[nH+]1", "proton_affinity_kj_per_mol": 912.1}
{"substituent": "methyl", "molecule": "Cc1cscn1", "product": "Cc1csc[nH+]1", "proton_affinity_kj_per_mol": 916.8}
{"substituent": "ethyl", "molecule": "CCc1cscn1", "product": "CCc1csc[nH+]1", "proton_affinity_kj_per_mol": 920.5}
{"substituent": "hydroxymethyl", "molecule": "OCc1cscn1", "product": "OCc1csc[nH+]1", "proton_affinity_kj_per_mol": 922.5}
{"substituent": "acetamido", "molecule": "CC(=O)Nc1cscn1", "product": "CC(=O)Nc1csc[nH+]1", "proton_affinity_kj_per_mol": 923.0}
{"substituent": "isopropyl", "molecule": "CC(C)c1cscn1", "product": "CC(C)c1csc[nH+]1", "proton_affinity_kj_per_mol": 923.8}
{"substituent": "cyclopropyl", "molecule": "c1nc(C2CC2)cs1", "product": "c1[nH+]c(C2CC2)cs1", "proton_affinity_kj_per_mol": 925.7}
{"substituent": "benzyl", "molecule": "c1ccc(Cc2cscn2)cc1", "product": "c1ccc(Cc2csc[nH+]2)cc1", "proton_affinity_kj_per_mol": 937.3}